Vibrations (calculated, isolated molecules, harmonic):

C[Si](C)(C)[C@H]1CC[C@@H](Cc2cnccn2)NC1, C13H23N3Si

Vibrational wavenumbers, cm⁻¹: 17, 21, 30, 57, 84, 113, 131, 146, 161, 167, 183, 188, 196, 202, 233, 267, 288, 322, 350, 362, 410, 421, 434, 471, 520, 600, 619, 639, 675, 679, 694, 699, 720, 755, 763, 774, 786, 819, 843, 858, 860, 862, 872, 895, 914, 916, 954, 966, 977, 989, 1031, 1036, 1063, 1078, 1097, 1111, 1148, 1169, 1181, 1199, 1210, 1234, 1263, 1267, 1287, 1288, 1295, 1301, 1320, 1328, 1338, 1368, 1375, 1384, 1388, 1410, 1438, 1459, 1460, 1461, 1471, 1472, 1478, 1480, 1485, 1496, 1499, 1504, 1511, 1580, 1627, 2967, 3016, 3018, 3020, 3025, 3026, 3026, 3052, 3058, 3064, 3071, 3079, 3106, 3107, 3107, 3109, 3109, 3110, 3111, 3171, 3174, 3193, 3520
Zero-point energy: 216.9 kcal/mol
Entropy at 298.15 K (vibrations below 60 cm^-1 counted as 60): 584.5 J/(mol K)
Rotational constants (GHz): 0.946, 0.194, 0.178

C[Si](C)(C)[C@H]1CC[C@H](Cc2nn[nH]n2)C[C@H]2CCCC[C@@H]21, C16H30N4Si

Vibrational wavenumbers, cm⁻¹: 20, 25, 37, 45, 72, 73, 115, 130, 162, 170, 184, 192, 199, 205, 218, 224, 231, 234, 261, 287, 309, 321, 343, 350, 355, 382, 412, 415, 451, 472, 508, 584, 609, 616, 638, 675, 690, 695, 700, 724, 737, 762, 772, 780, 788, 811, 836, 853, 858, 860, 870, 881, 890, 893, 926, 943, 987, 994, 1016, 1030, 1048, 1062, 1070, 1074, 1077, 1102, 1114, 1127, 1134, 1139, 1147, 1156, 1174, 1184, 1194, 1229, 1241, 1254, 1264, 1273, 1284, 1285, 1288, 1295, 1297, 1310, 1323, 1330, 1333, 1353, 1356, 1364, 1371, 1373, 1378, 1390, 1391, 1393, 1398, 1410, 1421, 1459, 1460, 1461, 1471, 1472, 1476, 1478, 1486, 1487, 1490, 1490, 1495, 1496, 1507, 1510, 1552, 2964, 2971, 2993, 3002, 3006, 3008, 3011, 3016, 3020, 3022, 3022, 3025, 3029, 3040, 3048, 3050, 3056, 3067, 3071, 3076, 3084, 3086, 3099, 3102, 3102, 3104, 3107, 3110, 3116, 3663
Zero-point energy: 283.2 kcal/mol
Entropy at 298.15 K (vibrations below 60 cm^-1 counted as 60): 642.9 J/(mol K)
Rotational constants (GHz): 0.357, 0.208, 0.166

C[Si](C)(C)[C@H]1CC[C@H](Cc2nn[nH]n2)C[C@@H]2CCCC[C@H]21, C16H30N4Si

Vibrational wavenumbers, cm⁻¹: 24, 29, 43, 54, 72, 82, 100, 117, 133, 139, 146, 156, 177, 183, 199, 216, 234, 241, 262, 272, 295, 307, 344, 347, 359, 402, 407, 416, 441, 458, 521, 578, 582, 616, 628, 681, 695, 696, 710, 726, 737, 762, 773, 783, 792, 824, 842, 854, 859, 862, 868, 880, 894, 901, 931, 948, 981, 984, 1026, 1032, 1048, 1063, 1068, 1082, 1084, 1100, 1106, 1117, 1130, 1139, 1152, 1165, 1178, 1184, 1195, 1227, 1240, 1250, 1262, 1275, 1284, 1287, 1289, 1296, 1300, 1310, 1318, 1323, 1336, 1340, 1361, 1364, 1372, 1374, 1379, 1383, 1390, 1399, 1402, 1406, 1415, 1457, 1460, 1462, 1470, 1471, 1475, 1477, 1486, 1487, 1490, 1491, 1493, 1497, 1499, 1506, 1552, 2964, 2978, 2987, 2995, 3006, 3009, 3010, 3015, 3017, 3019, 3021, 3024, 3024, 3027, 3045, 3046, 3051, 3057, 3062, 3070, 3075, 3085, 3098, 3101, 3102, 3105, 3107, 3114, 3122, 3665
Zero-point energy: 282.8 kcal/mol
Entropy at 298.15 K (vibrations below 60 cm^-1 counted as 60): 655.2 J/(mol K)
Rotational constants (GHz): 0.474, 0.150, 0.125

C[Si](C)(C)[C@H]1CC[C@H](Cl)[C@@H]1C(F)(F)F, C9H16ClF3Si

Vibrational wavenumbers, cm⁻¹: 28, 47, 68, 95, 106, 129, 140, 148, 155, 168, 174, 198, 217, 220, 261, 272, 302, 339, 387, 416, 504, 547, 586, 638, 645, 680, 700, 702, 710, 725, 759, 767, 790, 831, 861, 866, 892, 895, 925, 983, 990, 1024, 1062, 1124, 1134, 1165, 1182, 1212, 1244, 1273, 1287, 1288, 1291, 1299, 1308, 1317, 1332, 1347, 1350, 1421, 1458, 1461, 1462, 1471, 1474, 1479, 1487, 1510, 3025, 3027, 3030, 3032, 3047, 3048, 3059, 3105, 3105, 3107, 3109, 3112, 3117, 3132, 3138, 3140
Zero-point energy: 149.6 kcal/mol
Entropy at 298.15 K (vibrations below 60 cm^-1 counted as 60): 548.8 J/(mol K)
Rotational constants (GHz): 0.720, 0.443, 0.343

C[Si](C)(C)[C@H]1CC[C@](F)(B(O)O)C[C@H]1Cl, C9H19BClFO2Si

Vibrational wavenumbers, cm⁻¹: 43, 45, 54, 87, 111, 120, 143, 145, 157, 166, 177, 179, 196, 205, 224, 252, 271, 281, 304, 363, 392, 411, 457, 496, 546, 558, 579, 632, 658, 662, 679, 686, 700, 701, 710, 738, 765, 789, 857, 863, 866, 872, 903, 944, 962, 968, 1018, 1029, 1049, 1076, 1093, 1104, 1160, 1201, 1216, 1258, 1273, 1287, 1287, 1294, 1311, 1324, 1341, 1375, 1381, 1403, 1429, 1454, 1457, 1460, 1461, 1463, 1469, 1473, 1479, 1480, 1492, 2956, 3024, 3024, 3030, 3031, 3034, 3039, 3077, 3089, 3090, 3091, 3104, 3105, 3106, 3108, 3115, 3131, 3831, 3853
Zero-point energy: 174.9 kcal/mol
Entropy at 298.15 K (vibrations below 60 cm^-1 counted as 60): 577.9 J/(mol K)
Rotational constants (GHz): 0.905, 0.268, 0.246

C[Si](C)(C)[C@H]1CC[C@](F)(B(O)O)C[C@@H]1Cl, C9H19BClFO2Si

Vibrational wavenumbers, cm⁻¹: 37, 41, 51, 87, 108, 122, 129, 155, 168, 171, 181, 195, 204, 222, 227, 250, 277, 283, 333, 348, 369, 410, 426, 460, 493, 550, 561, 627, 649, 679, 684, 693, 698, 715, 725, 762, 766, 786, 854, 862, 866, 872, 906, 942, 958, 985, 1019, 1038, 1054, 1080, 1099, 1126, 1139, 1200, 1212, 1248, 1279, 1287, 1288, 1294, 1297, 1320, 1354, 1375, 1381, 1392, 1430, 1456, 1457, 1462, 1463, 1469, 1472, 1473, 1480, 1483, 1495, 2992, 3024, 3024, 3029, 3031, 3036, 3049, 3083, 3086, 3093, 3102, 3104, 3105, 3105, 3113, 3114, 3135, 3839, 3852
Zero-point energy: 175.0 kcal/mol
Entropy at 298.15 K (vibrations below 60 cm^-1 counted as 60): 577.3 J/(mol K)
Rotational constants (GHz): 0.836, 0.266, 0.238